## Enthalpies of homolysis of NNc1ccsc1S(N)(=O)=O, calculated (gas phase, 298.15 K, ±2 kJ/mol)

{"bond": "N-N", "radicals_formed": "amino radical, [NH2] + [NH]c1ccsc1S(N)(=O)=O", "enthalpy_of_homolysis_kj_per_mol": 231.1}
{"bond": "N-S", "radicals_formed": "NNc1ccsc1[S](=O)=O + amino radical, [NH2]", "enthalpy_of_homolysis_kj_per_mol": 316.1}
{"bond": "N-H", "radicals_formed": "N[N]c1ccsc1S(N)(=O)=O + hydrogen atom, [H]", "enthalpy_of_homolysis_kj_per_mol": 325.9}
{"bond": "N-H", "radicals_formed": "[NH]Nc1ccsc1S(N)(=O)=O + hydrogen atom, [H]", "enthalpy_of_homolysis_kj_per_mol": 333.6}
{"bond": "C-N", "radicals_formed": "[NH]N + NS(=O)(=O)c1[c]ccs1", "enthalpy_of_homolysis_kj_per_mol": 377.6}
{"bond": "C-S", "radicals_formed": "NNc1[c]scc1 + N[S](=O)=O", "enthalpy_of_homolysis_kj_per_mol": 383.7}
{"bond": "N-H", "radicals_formed": "[NH]S(=O)(=O)c1sccc1NN + hydrogen atom, [H]", "enthalpy_of_homolysis_kj_per_mol": 436.1}
{"bond": "C-H", "radicals_formed": "NNc1[c]csc1S(N)(=O)=O + hydrogen atom, [H]", "enthalpy_of_homolysis_kj_per_mol": 488.2}
{"bond": "C-H", "radicals_formed": "NNc1c[c]sc1S(N)(=O)=O + hydrogen atom, [H]", "enthalpy_of_homolysis_kj_per_mol": 490.1}